Computed conformers (gas phase, atoms numbered as in the SMILES, hydrogens last, from a machine-learned potential, ±0.1 kcal/mol):

O=C(O)/C=C/C=C\[C@@H]1CO1:

| conformer | shape | energy above the lowest (kcal/mol) |
| --- | --- | --- |
| 1 | O1-C2-O3-H11 0°; O1-C2-C4-C5 179°; C4-C5-C6-C7 178°; C6-C7-C8-C9 -148° | 0.00 |
| 2 | O1-C2-O3-H11 0°; O1-C2-C4-C5 0°; C4-C5-C6-C7 -178°; C6-C7-C8-C9 59° | 1.10 |
| 3 | O1-C2-O3-H11 0°; O1-C2-C4-C5 178°; C4-C5-C6-C7 180°; C6-C7-C8-C9 72° | 1.10 |
| 4 | O1-C2-O3-H11 0°; O1-C2-C4-C5 -1°; C4-C5-C6-C7 -179°; C6-C7-C8-C9 -77° | 1.37 |
| 5 | O1-C2-O3-H11 0°; O1-C2-C4-C5 0°; C4-C5-C6-C7 36°; C6-C7-C8-C9 -136° | 2.27 |

O=C(O)/C=C\C=C\[C@@H]1CO1:

| conformer | shape | energy above the lowest (kcal/mol) |
| --- | --- | --- |
| 1 | O1-C2-O3-H11 0°; O1-C2-C4-C5 -1°; C4-C5-C6-C7 -179°; C6-C7-C8-C9 -149° | 0.00 |
| 2 | O1-C2-O3-H11 0°; O1-C2-C4-C5 -2°; C4-C5-C6-C7 179°; C6-C7-C8-C9 65° | 1.23 |
| 3 | O1-C2-O3-H11 0°; O1-C2-C4-C5 178°; C4-C5-C6-C7 -178°; C6-C7-C8-C9 -149° | 1.52 |
| 4 | O1-C2-O3-H11 -1°; O1-C2-C4-C5 176°; C4-C5-C6-C7 -180°; C6-C7-C8-C9 66° | 2.24 |
| 5 | O1-C2-O3-H11 0°; O1-C2-C4-C5 -12°; C4-C5-C6-C7 24°; C6-C7-C8-C9 71° | 5.77 |

CP(C)c1nc[nH]c1N:

| conformer | shape | energy above the lowest (kcal/mol) |
| --- | --- | --- |
| 1 | C1-P2-C4-N5 51°; N7-C8-N9-H18 172° | 0.00 |
| 2 | C1-P2-C4-N5 -124°; N7-C8-N9-H18 -84° | 5.31 |

C=C(C)C[C@@H](Cl)c1ccc(N)cc1:

| conformer | shape | energy above the lowest (kcal/mol) |
| --- | --- | --- |
| 1 | C1-C2-C4-C5 -86°; C2-C4-C5-Cl6 175°; C4-C5-C7-C8 108°; C9-C10-N11-H24 156° | 0.00 |
| 2 | C1-C2-C4-C5 116°; C2-C4-C5-Cl6 177°; C4-C5-C7-C8 118°; C9-C10-N11-H24 -157° | 0.24 |

NC(=O)c1cocn1:

| conformer | shape | energy above the lowest (kcal/mol) |
| --- | --- | --- |
| 1 | H9-N1-C2-O3 0°; N1-C2-C4-C5 180° | 0.00 |
| 2 | H9-N1-C2-O3 10°; N1-C2-C4-C5 -25° | 6.70 |

CC(C)OB(O)c1nc(OC(F)(F)F)ns1:

| conformer | shape | energy above the lowest (kcal/mol) |
| --- | --- | --- |
| 1 | C1-C2-O4-B5 -125°; C2-O4-B5-O6 0°; O4-B5-O6-H24 180°; O4-B5-C7-N8 -178°; N8-C9-O10-C11 5° | 0.00 |
| 2 | C1-C2-O4-B5 64°; C2-O4-B5-O6 0°; O4-B5-O6-H24 180°; O4-B5-C7-N8 -180°; N8-C9-O10-C11 179° | 0.74 |